**Computed conformers of CC(C)[C@H]1CC[C@@H](C#N)C1 (isolated molecules, atoms numbered as in the SMILES, hydrogens last, ±0.4 kJ/mol)**

conformer,shape,relative energy (kJ/mol)
1,C1-C2-C4-C5 59°,0.00
2,C1-C2-C4-C5 -58°,3.27
3,C1-C2-C4-C5 -56°,5.37
4,C1-C2-C4-C5 176°,5.39